Distorted molecules: calculated positions (Å) and forces (eV/Å, ±0.009); atoms in the order of the SMILES, hydrogens last

# C#CC[C@@H](C=O)C(=C)C

Energy above the relaxed shape: 0.540 eV

atom x y z Fx Fy Fz
C1 2.728 0.662 1.323 6.655 1.023 -0.516
C2 1.586 0.495 1.458 -5.638 -0.903 0.793
C3 0.122 0.254 1.600 1.933 0.419 -3.397
C4 -0.352 -0.678 0.435 -0.868 -2.016 2.591
C5 -1.871 -0.901 0.630 0.183 0.792 0.050
O6 -2.582 -0.294 1.398 0.416 -0.222 -0.108
C7 -0.145 -0.214 -0.933 1.413 -0.944 -1.727
C8 0.333 -1.051 -1.891 -0.358 0.043 0.782
C9 -0.462 1.191 -1.226 -0.871 1.925 -0.090
H10 3.824 0.834 1.271 -1.701 -0.273 -0.017
H11 -0.373 1.204 1.487 -0.370 0.222 0.243
H12 -0.080 -0.178 2.511 -0.631 -0.860 2.007
H13 0.048 -1.763 0.567 -0.245 1.795 -0.224
H14 -2.295 -1.625 -0.059 -0.217 -0.497 -0.310
H15 0.468 -0.731 -2.918 -0.065 0.076 0.132
H16 0.585 -2.098 -1.669 -0.120 0.608 -0.014
H17 0.218 1.934 -0.730 -0.518 -0.811 -0.110
H18 -0.359 1.405 -2.300 -0.241 -0.167 0.347
H19 -1.523 1.445 -0.896 1.244 -0.211 -0.432

# C/C=C/C(=O)OC[C@@H]1CO1

Energy above the relaxed shape: 1.371 eV

atom x y z Fx Fy Fz
C1 3.036 2.402 -1.590 -0.046 0.002 0.033
C2 1.814 1.554 -1.513 0.129 0.048 -0.171
C3 1.137 1.306 -0.390 -0.569 -0.487 -0.412
C4 -0.066 0.452 -0.417 -2.774 -3.039 -4.968
O5 -0.623 -0.197 -1.587 3.213 3.794 6.996
O6 -0.602 0.346 0.816 0.327 -0.120 -1.573
C7 -1.786 -0.458 0.897 -0.325 -0.191 0.033
C8 -1.459 -1.916 0.921 0.044 -0.032 -0.031
C9 -2.309 -2.835 1.675 -0.001 0.050 0.001
O10 -1.035 -2.437 2.182 0.002 0.008 0.035
H11 3.323 2.780 -0.612 0.009 0.014 0.016
H12 2.870 3.249 -2.257 -0.006 -0.017 0.000
H13 3.869 1.833 -2.003 0.002 -0.015 -0.009
H14 1.445 1.106 -2.428 -0.031 -0.019 0.014
H15 1.432 1.712 0.567 -0.073 -0.050 0.042
H16 -2.436 -0.229 0.054 0.084 0.013 -0.013
H17 -2.257 -0.172 1.833 0.023 0.016 0.033
H18 -0.908 -2.294 0.070 -0.006 0.038 -0.022
H19 -2.379 -3.868 1.363 -0.002 -0.003 -0.009
H20 -3.158 -2.442 2.221 0.000 -0.009 0.007

# C[S@@](=O)/C=C\C=C/c1ccc([N+](=O)[O-])cc1

Energy above the relaxed shape: 2.152 eV

atom x y z Fx Fy Fz
C1 1.464 -0.815 -4.805 5.740 -0.043 2.844
S2 1.062 -2.176 -3.777 0.812 -1.646 3.551
O3 2.271 -2.629 -2.877 -2.213 1.317 -2.275
C4 -0.102 -1.260 -2.700 0.542 -0.290 -0.223
C5 -0.058 -1.075 -1.354 0.683 0.247 -1.713
C6 0.997 -1.443 -0.439 -1.108 -1.002 -1.147
C7 0.961 -1.110 0.846 1.948 -1.072 2.693
C8 0.119 -0.140 1.564 1.158 2.419 -4.077
C9 -0.278 -0.242 2.819 0.980 -5.903 2.851
C10 -1.103 0.611 3.482 0.369 -1.550 3.523
C11 -1.347 1.762 2.912 0.074 3.184 -3.276
N12 -2.111 2.791 3.610 0.073 -2.405 -1.737
O13 -2.576 2.504 4.643 -0.897 -1.759 5.010
O14 -2.450 3.754 3.040 -0.053 4.181 -3.111
C15 -0.903 2.038 1.554 -1.234 1.149 2.573
C16 -0.156 1.141 0.914 -0.324 -2.862 2.026
H17 2.243 -1.225 -5.460 -0.449 0.089 -0.293
H18 2.087 -0.088 -4.130 -1.668 -0.740 -1.304
H19 0.647 -0.502 -5.296 -2.714 1.481 -1.596
H20 -0.905 -0.865 -3.322 -0.083 -0.133 0.351
H21 -0.858 -0.519 -0.950 -0.967 0.535 0.348
H22 1.617 -2.218 -0.864 0.651 0.199 0.479
H23 1.737 -1.646 1.512 -1.292 0.916 -0.976
H24 0.037 -1.277 3.341 -0.853 2.472 -0.949
H25 -1.361 0.374 4.533 -0.088 0.420 -0.949
H26 -1.151 2.991 1.135 -0.064 0.338 -0.134
H27 0.194 1.322 -0.023 0.976 0.455 -2.486

# C[Si](C)(C)/C=N\OC(=O)CCC(=O)O

Energy above the relaxed shape: 0.535 eV

atom x y z Fx Fy Fz
C1 -1.821 0.249 2.600 0.129 -1.717 1.478
Si2 -2.325 0.687 0.913 -1.618 0.274 -0.468
C3 -2.729 -0.830 -0.131 0.795 0.989 -0.343
C4 -3.849 1.858 0.996 1.870 -0.247 -2.150
C5 -0.988 1.692 0.078 0.610 0.687 -0.531
N6 0.208 1.290 -0.176 -0.310 0.867 -0.076
O7 0.380 -0.008 0.330 0.212 -0.626 0.144
C8 1.587 -0.563 0.022 0.916 -1.342 -0.499
O9 1.818 -1.700 0.386 -0.549 1.436 -0.099
C10 2.582 0.245 -0.820 -0.488 -0.102 0.902
C11 3.797 -0.583 -1.165 1.038 0.709 2.646
C12 3.553 -1.674 -2.078 -4.325 0.617 -2.463
O13 2.517 -1.736 -2.764 1.791 -0.205 1.110
O14 4.513 -2.520 -2.176 1.493 -2.743 -0.909
H15 -2.642 -0.271 3.168 0.502 0.530 -0.631
H16 -0.988 -0.489 2.603 -0.404 0.558 -0.107
H17 -1.520 1.084 3.215 0.120 0.350 0.069
H18 -3.004 -0.489 -1.137 0.349 -0.143 0.021
H19 -1.861 -1.502 -0.161 -0.368 0.107 -0.138
H20 -3.597 -1.331 0.223 -0.606 -0.562 0.586
H21 -4.640 1.353 1.448 -1.468 -0.767 0.709
H22 -3.629 2.748 1.538 0.178 0.697 0.491
H23 -4.130 2.155 -0.046 0.055 -0.240 0.801
H24 -1.156 2.735 -0.280 0.174 -0.869 0.224
H25 2.080 0.601 -1.697 -0.258 0.193 -0.430
H26 2.847 1.123 -0.221 0.088 -0.096 -0.216
H27 4.230 -1.018 -0.219 -0.311 0.451 -0.919
H28 4.573 0.055 -1.584 0.067 0.048 -0.074
H29 4.235 -3.234 -2.817 0.321 1.149 0.876

# NC(=O)[C@@H]1COC(=O)[C@@H]1c1ccco1

Energy above the relaxed shape: 0.371 eV

atom x y z Fx Fy Fz
N1 0.375 -1.896 1.224 0.698 -0.538 -0.790
C2 0.522 -1.752 -0.119 1.594 0.095 -1.102
O3 1.561 -2.069 -0.733 -2.013 0.423 1.130
C4 -0.687 -1.112 -0.831 0.996 -0.435 -1.574
C5 -0.575 -1.325 -2.387 1.194 -1.011 1.117
O6 0.150 -0.217 -2.901 0.321 0.840 0.138
C7 0.175 0.797 -2.011 -0.523 1.127 -0.086
O8 0.663 1.887 -2.201 -0.118 -1.349 -0.065
C9 -0.688 0.408 -0.805 1.827 0.455 1.548
C10 -0.196 1.055 0.494 0.011 -0.318 -1.844
C11 0.918 1.793 0.791 -2.683 -1.382 2.424
C12 0.781 2.014 2.225 -0.061 0.231 0.051
C13 -0.400 1.447 2.626 1.253 0.168 -1.296
O14 -1.016 0.823 1.559 0.712 0.660 0.279
H15 -0.322 -1.352 1.663 -0.545 0.392 0.580
H16 1.219 -2.120 1.726 -0.143 0.054 0.067
H17 -1.595 -1.534 -0.472 -0.725 -0.296 0.414
H18 0.050 -2.212 -2.621 -0.681 0.438 0.156
H19 -1.542 -1.358 -2.844 -0.530 -0.076 -0.301
H20 -1.671 0.766 -0.999 -0.955 0.318 -0.277
H21 1.683 2.041 0.149 1.318 0.585 -1.142
H22 1.481 2.564 2.862 -0.480 -0.320 -0.304
H23 -0.900 1.390 3.546 -0.471 -0.060 0.874

# C=C[C@@H](O/C=C/c1ccc(C#N)cc1)B(O)O

Energy above the relaxed shape: 0.538 eV

atom x y z Fx Fy Fz
C1 0.967 4.766 0.342 0.006 -0.026 -0.007
C2 0.028 4.026 0.928 -0.038 0.014 0.021
C3 -0.115 2.540 0.796 0.008 0.004 0.028
O4 0.845 2.074 -0.161 0.040 -0.048 -0.098
C5 0.706 0.800 -0.583 0.051 0.629 0.226
C6 -0.220 -0.093 -0.200 0.938 1.840 0.231
C7 -0.172 -1.390 -0.730 -5.941 -3.817 1.359
C8 -1.444 -2.214 -0.457 2.276 0.933 -0.720
C9 -1.573 -3.516 -0.915 -0.120 0.913 0.417
C10 -0.532 -4.102 -1.637 0.661 -0.006 -0.312
C11 -0.656 -5.447 -2.115 0.044 0.022 -0.010
N12 -0.754 -6.534 -2.503 -0.010 -0.008 0.003
C13 0.634 -3.373 -1.885 -0.620 -0.681 0.006
C14 0.753 -2.076 -1.420 2.342 0.555 -0.840
B15 0.131 1.880 2.228 0.038 0.003 0.007
O16 -0.905 1.868 3.102 -0.014 -0.002 -0.011
O17 1.345 1.399 2.595 -0.021 0.002 0.001
H18 1.702 4.325 -0.315 0.001 0.002 0.002
H19 1.004 5.832 0.505 -0.001 0.017 0.002
H20 -0.704 4.485 1.583 0.020 -0.009 -0.018
H21 -1.124 2.319 0.435 -0.015 0.000 -0.018
H22 1.468 0.564 -1.312 0.006 -0.014 -0.002
H23 -0.992 0.186 0.505 -0.017 -0.238 -0.098
H24 -2.255 -1.764 0.099 0.064 0.100 0.018
H25 -2.472 -4.080 -0.718 -0.021 0.012 0.017
H26 1.443 -3.834 -2.433 -0.001 0.050 0.018
H27 1.675 -1.542 -1.602 0.313 -0.244 -0.231
H28 -0.656 1.516 3.959 0.002 -0.006 0.014
H29 1.988 1.462 1.886 0.011 0.005 -0.005

# O[C@@H]1C[C@H]1/C=C/CF

Energy above the relaxed shape: 3.088 eV

atom x y z Fx Fy Fz
O1 -3.015 1.068 -0.445 1.289 -8.435 2.355
C2 -1.627 0.925 -0.307 -5.611 7.728 5.109
C3 -0.742 1.004 -1.407 4.134 1.811 -0.262
C4 -0.964 -0.169 -0.575 2.661 -10.769 -1.699
C5 0.070 -0.864 0.346 1.512 2.842 -2.494
C6 1.407 -0.484 0.181 -5.355 -8.337 8.045
C7 2.377 -1.133 1.295 -3.504 -1.688 -5.932
F8 2.731 -0.162 2.013 2.624 4.033 3.676
H9 -3.212 1.842 -0.733 -1.676 7.632 -2.810
H10 -1.384 1.443 0.661 0.516 -0.307 -1.117
H11 -1.031 0.955 -2.397 -0.863 -0.051 -1.612
H12 0.210 1.548 -1.241 -0.776 -0.235 -0.204
H13 -1.547 -0.979 -1.169 0.782 1.406 1.081
H14 -0.338 -1.606 1.043 0.640 0.374 -0.197
H15 1.794 0.168 -0.377 2.613 5.116 -4.638
H16 1.875 -1.879 1.862 -0.537 -0.717 0.373
H17 3.104 -1.574 0.652 1.554 -0.403 0.326

# C=C(C)/C(C)=C\Cl

Energy above the relaxed shape: 5.106 eV

atom x y z Fx Fy Fz
C1 -1.856 0.443 0.214 -9.504 0.957 0.714
C2 -0.652 0.480 -0.142 3.405 1.972 -3.305
C3 -0.030 1.460 -1.351 -11.441 -8.438 -4.821
C4 0.208 -0.363 0.556 3.753 -2.480 -8.744
C5 1.319 -1.211 -0.392 -7.815 -6.181 2.182
C6 0.632 -0.525 1.678 0.708 -0.484 12.029
Cl7 -0.572 0.351 3.044 1.176 -0.501 -0.702
H8 -2.632 1.141 -0.293 1.470 -0.999 0.560
H9 -2.516 -0.214 0.933 2.429 1.038 -1.100
H10 0.607 1.892 -0.920 9.453 6.871 5.613
H11 0.333 0.802 -2.191 -0.272 0.758 0.991
H12 -0.911 2.077 -1.728 1.430 -0.662 0.621
H13 1.913 -0.631 -0.836 4.580 4.558 -3.604
H14 0.728 -1.976 -1.153 1.099 2.476 1.442
H15 1.807 -1.989 0.167 0.533 0.234 0.754
H16 1.284 -1.080 2.467 -1.005 0.882 -2.630